## Electron affinities of radicals (computed, gas phase, 298.15 K, machine-learned potential, ±0.5 kcal/mol)

radical: anion | electron affinity (kcal/mol)
- CCC1=CC(SC)=N[N]1: CCc1cc(SC)n[n-]1 | 60.3